Effects of one substituent (computed, isolated molecules, 298.15 K, machine-learned potential, ±0.02 eV)

Bond dissociation enthalpy

| substituent | molecule | product | bond dissociation enthalpy (eV) |
| --- | --- | --- | --- |
| vinyl | C=CCCC(C)C(=O)OC | [CH2]C=C + [CH2]C(C)C(=O)OC | 3.282 |
| carboxy | COC(=O)C(C)CCC(=O)O | [CH2]C(C)C(=O)OC + [CH2]C(=O)O | 3.792 |
| hydroxy | COC(=O)C(C)CCO | [CH2]C(C)C(=O)OC + [CH2]O | 3.822 |
| carbamoyl | COC(=O)C(C)CCC(N)=O | [CH2]C(C)C(=O)OC + [CH2]C(N)=O | 3.860 |
| H | CCC(C)C(=O)OC | [CH3] + [CH2]C(C)C(=O)OC | 3.917 |

| substituent | molecule | product | bond dissociation enthalpy (eV) |
| --- | --- | --- | --- |
| dimethylamino | CN(C)c1ccc2cc(Cl)oc2c1 | CN(C)c1[c]c2oc(Cl)cc2cc1 + [H] | 4.954 |
| ethyl | CCc1ccc2cc(Cl)oc2c1 | CCc1[c]c2oc(Cl)cc2cc1 + [H] | 4.995 |
| hydroxymethyl | OCc1ccc2cc(Cl)oc2c1 | OCc1[c]c2oc(Cl)cc2cc1 + [H] | 5.002 |
| bromo | Clc1cc2ccc(Br)cc2o1 | Clc1cc2ccc(Br)[c]c2o1 + [H] | 5.056 |
| cyano | N#Cc1ccc2cc(Cl)oc2c1 | N#Cc1[c]c2oc(Cl)cc2cc1 + [H] | 5.083 |

Deprotonation enthalpy

| substituent | molecule | product | deprotonation enthalpy (eV) |
| --- | --- | --- | --- |
| nitro | CCCCCC[N+](=O)[O-] | CCCCC[CH-][N+](=O)[O-] | 15.411 |
| acetyl | CCCCCCC(C)=O | CCCCC[CH-]C(C)=O | 15.848 |
| carboxy | CCCCCCC(=O)O | CCCCC[CH-]C(=O)O | 15.968 |
| methoxycarbonyl | CCCCCCC(=O)OC | CCCCC[CH-]C(=O)OC | 16.096 |
| carbamoyl | CCCCCCC(N)=O | CCCCC[CH-]C(N)=O | 16.198 |